## Enthalpies of isomers of C6H13N3O3S2 (computed, gas phase, 298.15 K, from a machine-learned potential, ±1 kJ/mol)

isomer: enthalpy above the lowest of these (kJ/mol)
NC[C@H]1N[C@H]2[C@H](OC[C@H]2S(N)(=O)=O)S1: 0
NC[C@H]1N[C@H]2[C@@H](S(N)(=O)=O)CO[C@@H]2S1: 63
NC[C@H]1N[C@H]2[C@@H](OC[C@H]2S(N)(=O)=O)S1: 68
NC[C@H]1N[C@H]2[C@@H](OC[C@@H]2S(N)(=O)=O)S1: 68